Calculated reaction energies (gas phase, 298.15 K, ±0.8 kcal/mol)

reaction                                                                                                             type                                              heat of reaction (kcal/mol)  ΔG (kcal/mol)
CC(C)c1cc(N)c([N+](=O)[O-])o1 + 3 [H][H] (hydrogen) ⇌ CC(C)c1cc(N)c(N)o1 + 2 O (water)                               reduction of the nitro group with hydrogen        -106.6                       -103.8
CC(C)c1cc(N)c([N+](=O)[O-])o1 + O[N+](=O)[O-] (nitric acid) ⇌ CC(C)c1oc([N+](=O)[O-])c(N)c1[N+](=O)[O-] + O (water)  nitration of the aromatic ring with nitric acid   -28.2                        -26.7
CC(C)c1oc(Br)cc1Br + O[N+](=O)[O-] (nitric acid) ⇌ CC(C)c1oc(Br)c([N+](=O)[O-])c1Br + O (water)                      nitration of the aromatic ring with nitric acid   -21.3                        -19.8
CC(C)c1oc(Br)cc1Br + Cl (hydrogen chloride) ⇌ CC(C)c1oc(Cl)cc1Br + Br (hydrogen bromide)                             exchange of bromine for chlorine                  0.8                          0.8
CC(C)c1oc(Br)cc1C(C)(C)C + ClCl (chlorine) ⇌ CC(C)(C)c1cc(Br)oc1C(C)(C)Cl + Cl (hydrogen chloride)                   chlorination of a saturated carbon                -25.8                        -24.0
CC(C)c1oc(Br)cc1C(C)(C)C + C (methane) ⇌ CC (ethane) + CC(C)c1cc(Br)oc1C(C)C                                         exchange of groups with methane                   3.3                          1.4
CC(C)c1oc(C#N)cc1C(C)(C)C + O (water) ⇌ CC(C)c1oc(C(N)=O)cc1C(C)(C)C                                                 addition of water to the C≡N bond                 -21.3                        -10.7
CC(C)c1oc(C2CC2)cc1N + [H][H] (hydrogen) ⇌ CCCc1cc(N)c(C(C)C)o1                                                      opening of the three-membered ring with hydrogen  -36.0                        -28.2
CC(C)c1oc(C2CC2)cc1N + O[N+](=O)[O-] (nitric acid) ⇌ CC(C)c1oc(C2CC2)c([N+](=O)[O-])c1N + O (water)                  nitration of the aromatic ring with nitric acid   -31.9                        -30.1
CC(C)c1oc(Cl)cc1Cl + C (methane) ⇌ CC (ethane) + CCc1oc(Cl)cc1Cl                                                     exchange of groups with methane                   4.0                          2.9
CC(C)c1oc(Cl)cc1Cl + C (methane) ⇌ CCC (propane) + Cc1oc(Cl)cc1Cl                                                    exchange of groups with methane                   3.9                          1.9
CC(C)c1oc(F)cc1C(N)=O + O[N+](=O)[O-] (nitric acid) ⇌ CC(C)c1oc(F)c([N+](=O)[O-])c1C(N)=O + O (water)                nitration of the aromatic ring with nitric acid   -23.2                        -21.3
CC(C)c1oc(F)cc1C(N)=O + ClCl (chlorine) ⇌ CC(CCl)c1oc(F)cc1C(N)=O + Cl (hydrogen chloride)                           chlorination of a saturated carbon                -28.8                        -27.5
CCc1cc(C(=O)OC)c(N)o1 + ClCl (chlorine) ⇌ CCc1cc(C(=O)OCCl)c(N)o1 + Cl (hydrogen chloride)                           chlorination of a saturated carbon                -28.8                        -28.0
CCc1cc(C(=O)OC)c(N)o1 + O (water) ⇌ CCc1cc(C(=O)O)c(N)o1 + CO (methanol)                                             hydrolysis of the C(=O)-O bond                    4.6                          3.5
CCc1cc(C(C)C)c(CC)o1 + ClCl (chlorine) ⇌ CCc1oc(CC)c(C(C)C)c1Cl + Cl (hydrogen chloride)                             chlorination of the aromatic ring                 -27.6                        -27.0
CCc1cc(C(C)C)c(CC)o1 + ClCl (chlorine) ⇌ CCc1cc(C(C)CCl)c(CC)o1 + Cl (hydrogen chloride)                             chlorination of a saturated carbon                -29.0                        -28.2
CCc1cc(C(F)(F)F)oc1C(=O)OC + O (water) ⇌ CCc1cc(C(F)(F)F)oc1C(=O)O + CO (methanol)                                   hydrolysis of the C(=O)-O bond                    5.2                          4.1
CCc1cc(C(F)(F)F)oc1C(=O)OC + O[N+](=O)[O-] (nitric acid) ⇌ CCc1c(C(=O)OC)oc(C(F)(F)F)c1[N+](=O)[O-] + O (water)      nitration of the aromatic ring with nitric acid   -20.3                        -18.4
CCc1cc(C)oc1C(C)(C)C + ClCl (chlorine) ⇌ CCc1c(C(C)(C)C)oc(C)c1Cl + Cl (hydrogen chloride)                           chlorination of the aromatic ring                 -28.8                        -28.4
CCc1cc(C)oc1C(C)(C)C + O[N+](=O)[O-] (nitric acid) ⇌ CCc1c(C(C)(C)C)oc(C)c1[N+](=O)[O-] + O (water)                  nitration of the aromatic ring with nitric acid   -29.7                        -28.0
CCc1cc(C)oc1CO + ClCl (chlorine) ⇌ CCc1c(CO)oc(C)c1Cl + Cl (hydrogen chloride)                                       chlorination of the aromatic ring                 -28.2                        -27.7
CCc1cc(C)oc1CO + ClCl (chlorine) ⇌ CCc1cc(C)oc1C(O)Cl + Cl (hydrogen chloride)                                       chlorination of a saturated carbon                -32.4                        -31.4